**Computed reaction enthalpies from bond strengths (isolated molecules, 298.15 K, bond dissociation enthalpies in kJ/mol, ±2 kJ/mol)**

C=CC=C(C=O)CCl + hydrogen peroxide (OO) → C=CC=C(O)C=O + OCCl
Broken: C-C in C=CC=C(C=O)CCl 424.5, O-O in hydrogen peroxide (OO) 209.5
Formed: C-O in C=CC=C(O)C=O 489.4, C-O in OCCl 395.7
ΔH = 634.0 - 885.1 = -251.1 kJ/mol